**Computed effects of one substituent (isolated molecules, 298.15 K, ±0.6 kcal/mol)**

Bond dissociation enthalpy

| substituent | molecule | product | bond dissociation enthalpy (kcal/mol) |
| --- | --- | --- | --- |
| H | C[Si](C)(C)CC(=O)CCO | C[Si](C)(C)CC(=O)CC[O] + [H] | 107.3 |
| formyl | C[Si](C)(C)CC(=O)CC(O)C=O | C[Si](C)(C)CC(=O)CC([O])C=O + [H] | 107.9 |
| vinyl | C=CC(O)CC(=O)C[Si](C)(C)C | C=CC([O])CC(=O)C[Si](C)(C)C + [H] | 108.4 |
| chloromethyl | C[Si](C)(C)CC(=O)CC(O)CCl | C[Si](C)(C)CC(=O)CC([O])CCl + [H] | 108.8 |
| trifluoromethyl | C[Si](C)(C)CC(=O)CC(O)C(F)(F)F | C[Si](C)(C)CC(=O)CC([O])C(F)(F)F + [H] | 109.1 |
| benzyl | C[Si](C)(C)CC(=O)CC(O)Cc1ccccc1 | C[Si](C)(C)CC(=O)CC([O])Cc1ccccc1 + [H] | 109.2 |
| hydroxymethyl | C[Si](C)(C)CC(=O)CC(O)CO | C[Si](C)(C)CC(=O)CC([O])CO + [H] | 109.9 |

Proton affinity

| substituent | molecule | product | proton affinity (kcal/mol) |
| --- | --- | --- | --- |
| chloro | NC(C(=O)NCCl)c1cccs1 | NC(C(=[OH+])NCCl)c1cccs1 | 216.3 |
| phenoxy | NC(C(=O)NCOc1ccccc1)c1cccs1 | NC(C(=[OH+])NCOc1ccccc1)c1cccs1 | 220.3 |
| H | CNC(=O)C(N)c1cccs1 | CNC(=[OH+])C(N)c1cccs1 | 223.3 |
| isopropenyl | C=C(C)CNC(=O)C(N)c1cccs1 | C=C(C)CNC(=[OH+])C(N)c1cccs1 | 223.6 |
| tert-butyl | CC(C)(C)CNC(=O)C(N)c1cccs1 | CC(C)(C)CNC(=[OH+])C(N)c1cccs1 | 225.2 |
| dimethylamino | CN(C)CNC(=O)C(N)c1cccs1 | CN(C)CNC(=[OH+])C(N)c1cccs1 | 230.2 |